## Electron affinities of radicals, computed (gas phase, 298.15 K, from a machine-learned potential, ±2 kJ/mol)

radical: anion, electron affinity (kJ/mol)
O=C[CH]OCC1CC1: O=C[CH-]OCC1CC1, 146.8
[NH]c1cc([N+](=O)[O-])[nH]n1: [NH-]c1cc([N+](=O)[O-])[nH]n1, 205.7
NC1=N[N]C([N+](=O)[O-])=C1: Nc1cc([N+](=O)[O-])[n-]n1, 311.7